Computed conformers (gas phase, atoms numbered as in the SMILES, hydrogens last, ±0.4 kJ/mol)

N#CCC/C(=N/O)OC(F)(F)F

conformer	shape	energy above the lowest (kJ/mol)
1	C2-C3-C4-C5 180°; C3-C4-C5-N6 0°; C5-N6-O7-H17 -180°; C4-C5-O8-C9 -1°; C5-O8-C9-F10 -60°	0.0
2	C2-C3-C4-C5 69°; C3-C4-C5-N6 5°; C5-N6-O7-H17 177°; C4-C5-O8-C9 36°; C5-O8-C9-F10 170°	0.9
3	C2-C3-C4-C5 178°; C3-C4-C5-N6 119°; C5-N6-O7-H17 180°; C4-C5-O8-C9 120°; C5-O8-C9-F10 -132°	2.9
4	C2-C3-C4-C5 -66°; C3-C4-C5-N6 119°; C5-N6-O7-H17 177°; C4-C5-O8-C9 123°; C5-O8-C9-F10 -15°	4.1
5	C2-C3-C4-C5 179°; C3-C4-C5-N6 -88°; C5-N6-O7-H17 179°; C4-C5-O8-C9 -63°; C5-O8-C9-F10 -49°	5.6

N#CCC/C(=N/O)c1ccc(C(F)(F)F)cc1

conformer	shape	energy above the lowest (kJ/mol)
1	C2-C3-C4-C5 -56°; C3-C4-C5-N6 122°; C5-N6-O7-H22 180°; C4-C5-C8-C9 120°; C10-C11-C12-F13 30°	0.0
2	C2-C3-C4-C5 58°; C3-C4-C5-N6 -120°; C5-N6-O7-H22 180°; C4-C5-C8-C9 -120°; C10-C11-C12-F13 -149°	0.0
3	C2-C3-C4-C5 57°; C3-C4-C5-N6 -122°; C5-N6-O7-H22 180°; C4-C5-C8-C9 -121°; C10-C11-C12-F13 157°	0.1
4	C2-C3-C4-C5 68°; C3-C4-C5-N6 10°; C5-N6-O7-H22 174°; C4-C5-C8-C9 -125°; C10-C11-C12-F13 -119°	1.6
5	C2-C3-C4-C5 65°; C3-C4-C5-N6 47°; C5-N6-O7-H22 175°; C4-C5-C8-C9 -126°; C10-C11-C12-F13 -91°	3.2

N#CCC/C(=N\O)c1ccc(C(F)(F)F)cc1

conformer	shape	energy above the lowest (kJ/mol)
1	C2-C3-C4-C5 -67°; C3-C4-C5-N6 -72°; C5-N6-O7-H22 -179°; C4-C5-C8-C9 -25°; C10-C11-C12-F13 32°	0.0
2	C2-C3-C4-C5 -179°; C3-C4-C5-N6 -80°; C5-N6-O7-H22 -179°; C4-C5-C8-C9 -19°; C10-C11-C12-F13 151°	0.9
3	C2-C3-C4-C5 179°; C3-C4-C5-N6 80°; C5-N6-O7-H22 177°; C4-C5-C8-C9 -30°; C10-C11-C12-F13 -135°	2.7
4	C2-C3-C4-C5 -61°; C3-C4-C5-N6 -76°; C5-N6-O7-H22 -177°; C4-C5-C8-C9 -145°; C10-C11-C12-F13 154°	3.3
5	C2-C3-C4-C5 -59°; C3-C4-C5-N6 115°; C5-N6-O7-H22 -179°; C4-C5-C8-C9 -28°; C10-C11-C12-F13 -85°	5.8

N#CCC/C(C#N)=N\O

conformer	shape	energy above the lowest (kJ/mol)
1	C2-C3-C4-C5 -179°; C3-C4-C5-C6 -97°; C5-N8-O9-H14 178°	0.0
2	C2-C3-C4-C5 62°; C3-C4-C5-C6 -107°; C5-N8-O9-H14 178°	3.1

N#CCC/C(CC#N)=N/O

conformer	shape	energy above the lowest (kJ/mol)
1	C2-C3-C4-C5 -56°; C3-C4-C5-C6 -64°; C4-C5-C6-C7 -15°; C5-N9-O10-H17 179°	0.0
2	C2-C3-C4-C5 178°; C3-C4-C5-C6 74°; C4-C5-C6-C7 4°; C5-N9-O10-H17 179°	2.7
3	C2-C3-C4-C5 55°; C3-C4-C5-C6 -87°; C4-C5-C6-C7 -32°; C5-N9-O10-H17 -177°	2.8
4	C2-C3-C4-C5 178°; C3-C4-C5-C6 176°; C4-C5-C6-C7 -85°; C5-N9-O10-H17 -180°	3.7

N#CCC/C(Cc1ccccc1)=N\O

conformer	shape	energy above the lowest (kJ/mol)
1	C2-C3-C4-C5 180°; C3-C4-C5-C6 -101°; C4-C5-C6-C7 60°; C5-C6-C7-C8 75°; C5-N13-O14-H26 178°	0.0
2	C2-C3-C4-C5 63°; C3-C4-C5-C6 -102°; C4-C5-C6-C7 -62°; C5-C6-C7-C8 116°; C5-N13-O14-H26 178°	0.2
3	C2-C3-C4-C5 63°; C3-C4-C5-C6 -100°; C4-C5-C6-C7 -60°; C5-C6-C7-C8 -66°; C5-N13-O14-H26 179°	0.2
4	C2-C3-C4-C5 -178°; C3-C4-C5-C6 103°; C4-C5-C6-C7 66°; C5-C6-C7-C8 65°; C5-N13-O14-H26 -178°	4.7